**Bond dissociation enthalpy by substituent, computed (gas phase, 298.15 K, ±0.5 kcal/mol)**

substituent: molecule | product | bond dissociation enthalpy (kcal/mol)
- mercapto: N#CCNCS | [CH2]C#N + [NH]CS | 74.5
- methyl: CCNCC#N | CC[NH] + [CH2]C#N | 75.1
- nitro: N#CCNC[N+](=O)[O-] | [CH2]C#N + [NH]C[N+](=O)[O-] | 75.3
- ethyl: CCCNCC#N | CCC[NH] + [CH2]C#N | 74.9
- bromo: N#CCNCBr | [CH2]C#N + [NH]CBr | 77.5
- formyl: N#CCNCC=O | [CH2]C#N + [NH]CC=O | 74.7
- phenyl: N#CCNCc1ccccc1 | [CH2]C#N + [NH]Cc1ccccc1 | 76.3
- isopropyl: CC(C)CNCC#N | CC(C)C[NH] + [CH2]C#N | 74.7

- ethyl: CCCN(C=O)COC | [CH2]CC + COC[N]C=O | 96.0
- trimethylsilyl: COCN(C=O)C[Si](C)(C)C | COC[N]C=O + [CH2][Si](C)(C)C | 91.5
- cyclopropyl: COCN(C=O)CC1CC1 | COC[N]C=O + [CH2]C1CC1 | 93.8
- methylsulfonyl: COCN(C=O)CS(C)(=O)=O | COC[N]C=O + [CH2]S(C)(=O)=O | 98.7
- H: COCN(C)C=O | COC[N]C=O + [CH3] | 94.6
- 2-furyl: COCN(C=O)Cc1ccco1 | COC[N]C=O + [CH2]c1ccco1 | 79.5

- hydroxymethyl: NCN1CCC(CO)CC1 | NCN1C[CH]C(CO)CC1 + [H] | 100.6
- isopropyl: CC(C)C1CCN(CN)CC1 | CC(C)C1[CH]CN(CN)CC1 + [H] | 100.3
- mercapto: NCN1CCC(S)CC1 | NCN1C[CH]C(S)CC1 + [H] | 100.8
- hydroxy: NCN1CCC(O)CC1 | NCN1C[CH]C(O)CC1 + [H] | 100.9
- carbamoyl: NCN1CCC(C(N)=O)CC1 | NCN1C[CH]C(C(N)=O)CC1 + [H] | 101.2
- benzyl: NCN1CCC(Cc2ccccc2)CC1 | NCN1C[CH]C(Cc2ccccc2)CC1 + [H] | 100.6
- acetoxy: CC(=O)OC1CCN(CN)CC1 | CC(=O)OC1[CH]CN(CN)CC1 + [H] | 99.6
- chloro: NCN1CCC(Cl)CC1 | NCN1C[CH]C(Cl)CC1 + [H] | 101.8